Geometry and vibrations, calculated (isolated molecules, Å, at the energy minimum)

**OC[C@H]1[C@@H]2C[C@H]12, C5H8O**

Harmonic vibrations (cm^-1): 113, 187, 259, 313, 445, 492, 660, 778, 853, 893, 944, 981, 986, 1072, 1074, 1108, 1119, 1154, 1164, 1186, 1224, 1286, 1304, 1353, 1416, 1458, 1516, 1518, 3006, 3082, 3090, 3107, 3193, 3247, 3262, 3841
Zero-point energy: 75.3 kcal/mol
Entropy at 298.15 K (vibrations below 60 cm^-1 counted as 60): 323.1 J/(mol K)
Rotational constants (GHz): 11.758, 2.157, 2.026

14
OC[C@H]1[C@@H]2C[C@H]12 C5H8O
H 1.458 -0.787 0.759
C -0.555 0.076 -0.055
H -1.375 -0.437 -1.965
C 0.702 1.342 1.339
H -1.484 0.327 0.454
H -0.142 1.679 1.934
C 0.681 -0.044 0.786
O -1.312 -2.093 -0.834
H 1.663 1.731 1.649
H -0.814 -2.443 -0.094
C 0.505 1.125 -0.125
H 0.264 -1.032 -1.683
H 1.123 1.419 -0.952
C -0.713 -0.864 -1.215

**OCC[C@H]1[C@H]2[C@@H](B(O)O)[C@@H]12, C6H11BO3**

Harmonic vibrations (cm^-1): 69, 123, 152, 169, 197, 252, 290, 352, 395, 468, 493, 521, 577, 582, 651, 696, 714, 794, 828, 878, 891, 907, 925, 969, 1001, 1030, 1039, 1080, 1084, 1131, 1155, 1178, 1203, 1210, 1234, 1257, 1309, 1338, 1363, 1392, 1427, 1435, 1447, 1492, 1498, 1519, 3027, 3052, 3079, 3101, 3115, 3129, 3231, 3251, 3593, 3773, 3851
Zero-point energy: 110.0 kcal/mol
Entropy at 298.15 K (vibrations below 60 cm^-1 counted as 60): 402.0 J/(mol K)
Rotational constants (GHz): 1.820, 1.145, 0.856

21
OCC[C@H]1[C@H]2[C@@H](B(O)O)[C@@H]12 C6H11BO3
H -0.759 -2.521 1.362
O 2.655 -0.184 1.875
C -0.945 -0.986 -0.340
H -2.103 -0.193 1.503
H -0.006 1.263 -2.797
C 0.199 -0.436 1.619
O 1.688 1.409 0.472
H 0.943 -0.292 -1.132
H -1.642 0.755 -2.376
H -1.193 1.587 -0.276
H 0.886 1.699 0.007
C -0.421 -1.608 0.905
O -0.627 1.906 -0.987
B 1.543 0.313 1.255
H 0.138 -0.578 2.698
C -0.086 -0.431 -1.457
H 3.432 0.332 1.650
H -0.063 -1.157 -2.272
C -0.628 0.886 -1.989
H -1.848 -1.466 -0.710
C -1.163 -0.299 0.988

**c1ccc([C@H]2[C@H]3[C@@H](c4ccco4)[C@@H]23)cc1, C14H12O**

Harmonic vibrations (cm^-1): 48, 64, 68, 86, 108, 207, 241, 322, 404, 413, 421, 474, 563, 599, 609, 626, 637, 698, 709, 740, 742, 758, 779, 819, 858, 864, 875, 898, 915, 939, 945, 960, 968, 987, 1003, 1018, 1024, 1026, 1045, 1065, 1098, 1106, 1155, 1170, 1177, 1188, 1194, 1206, 1246, 1252, 1264, 1320, 1339, 1351, 1399, 1423, 1475, 1486, 1534, 1548, 1630, 1646, 1653, 3103, 3108, 3166, 3176, 3185, 3193, 3204, 3244, 3256, 3257, 3268, 3291
Zero-point energy: 137.0 kcal/mol
Entropy at 298.15 K (vibrations below 60 cm^-1 counted as 60): 453.1 J/(mol K)
Rotational constants (GHz): 0.856, 0.688, 0.481

27
c1ccc([C@H]2[C@H]3[C@@H](c4ccco4)[C@@H]23)cc1 C14H12O
H 1.149 0.909 3.325
H 3.219 -0.807 -1.937
C -1.629 -2.209 -1.231
C 1.423 0.461 -2.332
H -2.798 0.586 0.293
H -1.874 -2.894 -2.030
C -0.660 0.532 1.927
C 2.440 -0.124 -1.654
H 1.922 2.442 1.409
C -2.150 -0.255 0.078
C 1.185 1.686 1.151
O 2.436 0.268 -0.352
H -3.375 -0.993 -1.519
C 1.379 1.117 -0.198
H -0.145 1.878 -1.539
C -0.152 -1.505 0.539
H -0.524 2.833 2.200
C -0.982 -0.424 0.820
C 0.727 0.890 2.337
H 0.758 -1.632 1.110
C 0.733 1.278 -1.380
H 1.188 0.323 -3.372
C -2.472 -1.139 -0.944
C -0.469 -2.391 -0.485
H -1.350 0.451 2.763
C -0.169 1.936 1.725
H 0.191 -3.218 -0.704

**c1ccc(C[C@H]2[C@H]3[C@H](Oc4ccccc4)[C@@H]23)cc1, C17H16O**

Harmonic vibrations (cm^-1): 14, 25, 39, 51, 82, 106, 166, 224, 241, 300, 324, 346, 402, 410, 420, 436, 508, 514, 574, 590, 610, 623, 629, 695, 704, 710, 757, 766, 805, 826, 831, 836, 856, 857, 896, 904, 920, 953, 978, 982, 985, 997, 1000, 1004, 1016, 1019, 1045, 1050, 1091, 1100, 1119, 1121, 1129, 1150, 1170, 1172, 1190, 1197, 1201, 1218, 1234, 1254, 1280, 1320, 1328, 1328, 1338, 1357, 1362, 1420, 1464, 1487, 1492, 1493, 1532, 1533, 1633, 1638, 1652, 1654, 3049, 3088, 3099, 3125, 3166, 3168, 3183, 3185, 3190, 3194, 3204, 3206, 3209, 3214, 3252, 3262
Zero-point energy: 176.5 kcal/mol
Entropy at 298.15 K (vibrations below 60 cm^-1 counted as 60): 514.7 J/(mol K)
Rotational constants (GHz): 0.919, 0.193, 0.164

34
c1ccc(C[C@H]2[C@H]3[C@H](Oc4ccccc4)[C@@H]23)cc1 C17H16O
C -3.863 -0.189 0.658
C 1.622 1.502 1.318
H -3.903 0.610 1.384
H 0.960 -2.139 -2.688
H 5.091 3.141 0.923
C -2.573 -1.596 -0.800
H 1.774 -1.165 0.898
H -0.152 -1.799 0.247
C -2.628 -0.568 0.135
C 3.075 3.401 1.615
H 0.648 1.041 1.430
C 2.416 -0.614 0.211
C 0.332 -0.307 -1.383
C -4.962 -1.846 -0.687
H 1.013 3.354 2.210
H 3.360 -1.159 0.147
H 3.236 4.414 1.957
C -5.030 -0.821 0.255
C 4.116 2.686 1.034
H -5.863 -2.346 -1.011
H -3.667 -3.032 -1.940
C -0.227 -1.568 -0.813
C 3.907 1.381 0.599
C 2.660 0.773 0.736
O -1.415 -2.036 -1.379
H -5.983 -0.520 0.666
C 1.783 -0.567 -1.171
H 2.421 -0.088 -1.908
C 1.826 2.805 1.756
C -3.741 -2.237 -1.213
C 0.933 -1.658 -1.727
H -1.728 -0.055 0.441
H 4.722 0.825 0.152
H -0.162 0.376 -2.052

**c1ccc(C[C@@H]2[C@H]3[C@H](c4cccs4)[C@@H]23)cc1, C15H14S**

Harmonic vibrations (cm^-1): 7, 36, 38, 73, 96, 132, 196, 233, 257, 325, 346, 412, 425, 449, 496, 502, 564, 607, 629, 632, 648, 708, 714, 751, 762, 788, 801, 832, 847, 862, 870, 883, 895, 916, 934, 948, 988, 1005, 1009, 1020, 1050, 1055, 1062, 1079, 1097, 1107, 1109, 1144, 1157, 1172, 1177, 1198, 1227, 1233, 1250, 1263, 1300, 1335, 1351, 1363, 1379, 1407, 1437, 1487, 1488, 1495, 1534, 1583, 1633, 1654, 3039, 3061, 3069, 3083, 3168, 3168, 3186, 3194, 3207, 3210, 3225, 3252, 3254, 3261
Zero-point energy: 152.7 kcal/mol
Entropy at 298.15 K (vibrations below 60 cm^-1 counted as 60): 492.2 J/(mol K)
Rotational constants (GHz): 0.889, 0.253, 0.232

30
c1ccc(C[C@@H]2[C@H]3[C@H](c4cccs4)[C@@H]23)cc1 C15H14S
C -2.351 -0.390 1.438
C 2.375 0.341 -2.489
C -2.285 -2.782 1.151
H 2.922 -0.539 -4.449
C -0.034 1.526 0.001
C 0.401 1.549 1.429
H -2.868 0.553 1.316
H -1.206 1.577 2.825
H 1.815 2.685 -0.385
H -3.914 -1.535 0.520
C -2.942 -1.567 0.991
C -0.451 -1.632 2.210
H 0.881 2.462 1.778
C -1.038 -2.812 1.766
H 1.136 1.053 -5.530
C -0.441 0.872 2.495
C -1.096 -0.407 2.048
H -0.524 -3.754 1.903
C 1.393 0.981 -4.487
H 1.280 -0.336 0.365
C 1.159 0.730 0.435
C 1.298 1.760 -0.640
H -0.934 1.144 -0.448
C 2.314 0.162 -3.899
H -2.743 -3.697 0.806
H 0.519 -1.661 2.692
H 0.196 0.670 3.358
S 0.599 1.963 -3.332
H 3.037 -0.206 -1.835
C 1.502 1.289 -2.031